Computed positions (bohr) and forces (hartree/bohr, ±0.00018), a distorted molecule. Atoms in the order of the SMILES, hydrogens last

## CC(=O)[C@H]1C=C(CF)C1

Energy above the relaxed shape: 0.0214 hartree

| atom | x (bohr) | y (bohr) | z (bohr) | Fx (hartree/bohr) | Fy (hartree/bohr) | Fz (hartree/bohr) |
| --- | --- | --- | --- | --- | --- | --- |
| C1 | 4.010 | 3.514 | -1.825 | -0.0073 | -0.1920 | 0.0070 |
| C2 | 1.246 | 2.512 | -1.878 | 0.0141 | 0.0282 | -0.0012 |
| O3 | -0.424 | 4.028 | -2.262 | -0.0085 | -0.0030 | -0.0007 |
| C4 | 0.720 | -0.251 | -1.388 | 0.0076 | 0.0005 | 0.0005 |
| C5 | 0.745 | -0.966 | 1.407 | -0.0002 | 0.0000 | -0.0006 |
| C6 | -1.688 | -1.655 | 1.408 | 0.0005 | 0.0000 | -0.0003 |
| C7 | -3.415 | -2.681 | 3.349 | -0.0001 | -0.0006 | 0.0005 |
| F8 | -2.148 | -3.008 | 5.613 | -0.0001 | 0.0002 | -0.0003 |
| C9 | -2.104 | -1.067 | -1.365 | 0.0001 | 0.0008 | -0.0001 |
| H10 | 4.910 | 2.530 | -0.132 | -0.0069 | 0.0218 | -0.0169 |
| H11 | 4.952 | 2.451 | -3.446 | -0.0076 | 0.0219 | 0.0154 |
| H12 | 4.158 | 5.314 | -1.880 | 0.0087 | 0.1213 | -0.0037 |
| H13 | 1.951 | -1.417 | -2.567 | -0.0003 | -0.0001 | 0.0002 |
| H14 | 2.201 | -0.922 | 2.834 | 0.0002 | -0.0001 | 0.0002 |
| H15 | -4.997 | -1.402 | 3.683 | -0.0001 | 0.0002 | 0.0000 |
| H16 | -4.167 | -4.514 | 2.771 | 0.0000 | 0.0002 | 0.0000 |
| H17 | -3.399 | 0.474 | -1.772 | -0.0003 | 0.0003 | -0.0001 |
| H18 | -2.528 | -2.693 | -2.556 | 0.0002 | 0.0003 | 0.0000 |